## Bond dissociation enthalpies (calculated, isolated molecules, 298.15 K, ±0.5 kcal/mol)

### COCOCOc1ccccc1

bond: radicals formed, bond dissociation enthalpy (kcal/mol)
C-O: methyl radical ([CH3]) + [O]COCOc1ccccc1, 82.2
C-O: methoxy radical (C[O]) + [CH2]OCOc1ccccc1, 88.9
C-O: [CH2]OC + [O]COc1ccccc1, 87.9
C-O: COC[O] + [CH2]Oc1ccccc1, 87.6
C-O: [CH2]OCOC + phenoxy radical ([O]c1ccccc1), 68.8
C-O: COCOC[O] + phenyl radical ([c]1ccccc1), 99.4
C-H: [CH2]OCOCOc1ccccc1 + hydrogen atom ([H]), 96.6
C-H: CO[CH]OCOc1ccccc1 + hydrogen atom ([H]), 97.2
C-H: COCO[CH]Oc1ccccc1 + hydrogen atom ([H]), 98.0
C-H: COCOCOc1[c]cccc1 + hydrogen atom ([H]), 113.8
C-H: COCOCOc1c[c]ccc1 + hydrogen atom ([H]), 111.8
C-H: COCOCOc1cc[c]cc1 + hydrogen atom ([H]), 113.6

### COCOCS

C-O: methyl radical ([CH3]) + [O]COCS, 82.9
C-O: methoxy radical (C[O]) + [CH2]OCS, 89.6
C-O: [CH2]OC + [O]CS, 88.8
C-O: COC[O] + [CH2]S, 79.7
C-S: [CH2]OCOC + sulfanyl radical ([SH]), 73.1
C-H: [CH2]OCOCS + hydrogen atom ([H]), 97.2
C-H: CO[CH]OCS + hydrogen atom ([H]), 98.0
C-H: COCO[CH]S + hydrogen atom ([H]), 95.1
S-H: COCOC[S] + hydrogen atom ([H]), 87.1

### COCOCc1ccc(C#N)cc1

C-O: methyl radical ([CH3]) + N#Cc1ccc(COC[O])cc1, 83.4
C-O: methoxy radical (C[O]) + [CH2]OCc1ccc(C#N)cc1, 89.4
C-O: [CH2]OC + N#Cc1ccc(C[O])cc1, 89.0
C-O: COC[O] + [CH2]c1ccc(C#N)cc1, 71.6
C-C: [CH2]OCOC + N#Cc1cc[c]cc1, 100.4
C-C: COCOCc1cc[c]cc1 + [C]#N, 133.9
C-H: [CH2]OCOCc1ccc(C#N)cc1 + hydrogen atom ([H]), 97.3
C-H: CO[CH]OCc1ccc(C#N)cc1 + hydrogen atom ([H]), 97.2
C-H: COCO[CH]c1ccc(C#N)cc1 + hydrogen atom ([H]), 84.3
C-H: COCOCc1[c]cc(C#N)cc1 + hydrogen atom ([H]), 113.2
C-H: COCOCc1c[c]c(C#N)cc1 + hydrogen atom ([H]), 114.4